# Bond lengths and angles (calculated, gas phase, atoms numbered as in the SMILES, hydrogens last)

## CC(C)(C)N(N)[C@@H]1SSCCC[C@]1(N)C#Cn1cnnn1

bond,length (Å)
C1-C2,1.527
C2-C3,1.530
C2-C4,1.527
C2-N5,1.494
N5-N6,1.420
N5-C7,1.450
C7-S8,1.851
S8-S9,2.022
S9-C10,1.838
C10-C11,1.518
C11-C12,1.533
C12-C13,1.544
C13-N14,1.473
C13-C15,1.473
C15#C16,1.205
C16-N17,1.354
N17:C18,1.350
C18:N19,1.306
N19:N20,1.367
N20:N21,1.283
C13-C7,1.548
N21:N17,1.361
C1-H22,1.089
C1-H23,1.089
C1-H24,1.090
C3-H25,1.090
C3-H26,1.090
C3-H27,1.090
C4-H28,1.089
C4-H29,1.088
C4-H30,1.090
N6-H31,1.010
N6-H32,1.018
C7-H33,1.088
C10-H34,1.088
C10-H35,1.090
C11-H36,1.088
C11-H37,1.092
C12-H38,1.093
C12-H39,1.091
N14-H40,1.014
N14-H41,1.014
C18-H42,1.075

angle,value (degrees)
C1-C2-C3,109.4
C1-C2-C4,107.6
C1-C2-N5,107.7
C3-C2-C4,109.8
C3-C2-N5,113.5
C4-C2-N5,108.8
C2-N5-N6,115.5
C2-N5-C7,115.7
N6-N5-C7,109.0
N5-C7-S8,115.4
N5-C7-C13,111.1
S8-C7-C13,114.9
C7-S8-S9,106.6
S8-S9-C10,104.4

## CS[C@@H]1C[C@@H](N(N)C(C)(C)C)C[C@@H]1C

bond,length (Å)
C1-S2,1.800
S2-C3,1.821
C3-C4,1.524
C4-C5,1.536
C5-N6,1.464
N6-N7,1.423
N6-C8,1.484
C8-C9,1.527
C8-C10,1.532
C8-C11,1.528
C5-C12,1.555
C12-C13,1.533
C13-C14,1.518
C13-C3,1.536
C1-H15,1.087
C1-H16,1.089
C1-H17,1.087
C3-H18,1.091
C4-H19,1.091
C4-H20,1.089
C5-H21,1.085
N7-H22,1.017
N7-H23,1.010
C9-H24,1.089
C9-H25,1.089
C9-H26,1.090
C10-H27,1.089
C10-H28,1.091
C10-H29,1.091
C11-H30,1.089
C11-H31,1.088
C11-H32,1.090
C12-H33,1.092
C12-H34,1.089
C13-H35,1.094
C14-H36,1.090
C14-H37,1.090
C14-H38,1.090

angle,value (degrees)
C1-S2-C3,99.2
S2-C3-C4,112.8
S2-C3-C13,110.3
C4-C3-C13,101.6
C3-C4-C5,105.1
C4-C5-N6,110.1
C4-C5-C12,104.8
N6-C5-C12,117.7
C5-N6-N7,108.5
C5-N6-C8,116.2
N7-N6-C8,114.7
N6-C8-C9,107.9
N6-C8-C10,113.9
N6-C8-C11,108.6

## CN(CCO)c1ccnn1C(C)(C)C

bond,length (Å)
C1-N2,1.465
N2-C3,1.467
C3-C4,1.518
C4-O5,1.414
N2-C6,1.415
C6:C7,1.382
C7:C8,1.400
C8:N9,1.329
N9:N10,1.347
N10-C11,1.481
C11-C12,1.523
C11-C13,1.526
C11-C14,1.527
N10:C6,1.363
C1-H15,1.096
C1-H16,1.087
C1-H17,1.089
C3-H18,1.089
C3-H19,1.099
C4-H20,1.094
C4-H21,1.088
O5-H22,0.963
C7-H23,1.076
C8-H24,1.076
C12-H25,1.090
C12-H26,1.087
C12-H27,1.086
C13-H28,1.087
C13-H29,1.090
C13-H30,1.090
C14-H31,1.086
C14-H32,1.090
C14-H33,1.090

angle,value (degrees)
C1-N2-C3,112.3
C1-N2-C6,110.9
C3-N2-C6,111.6
N2-C3-C4,110.5
C3-C4-O5,111.2
N2-C6-C7,129.9
N2-C6-N10,123.0
C7-C6-N10,107.1
C6-C7-C8,104.4
C7-C8-N9,111.7
C8-N9-N10,105.6
N9-N10-C11,119.7
N9-N10-C6,111.3
C11-N10-C6,128.9

## C[C@@]1(/N=N/c2nnno2)C[C@@H]2COC(F)(F)C[C@H]2C1

bond,length (Å)
C1-C2,1.521
C2-N3,1.478
N3=N4,1.245
N4-C5,1.407
C5:N6,1.296
N6:N7,1.375
N7:N8,1.251
N8:O9,1.419
C2-C10,1.564
C10-C11,1.523
C11-C12,1.509
C12-O13,1.436
O13-C14,1.367
C14-F15,1.342
C14-F16,1.368
C14-C17,1.517
C17-C18,1.515
C18-C19,1.520
C19-C2,1.543
O9:C5,1.324
C18-C11,1.523
C1-H20,1.089
C1-H21,1.089
C1-H22,1.090
C10-H23,1.089
C10-H24,1.092
C11-H25,1.096
C12-H26,1.086
C12-H27,1.093
C17-H28,1.088
C17-H29,1.091
C18-H30,1.096
C19-H31,1.093
C19-H32,1.087

angle,value (degrees)
C1-C2-N3,105.4
C1-C2-C10,112.2
C1-C2-C19,113.1
N3-C2-C10,105.0
N3-C2-C19,115.4
C10-C2-C19,105.7
C2-N3-N4,114.6
N3-N4-C5,112.3
N4-C5-N6,122.7
N4-C5-O9,123.5
N6-C5-O9,113.8
C5-N6-N7,103.5
N6-N7-N8,112.1
N7-N8-O9,107.4

## C[C@@]1(/N=N/c2nnno2)C[C@H]2CC(F)(F)OC[C@H]2C1

bond,length (Å)
C1-C2,1.516
C2-N3,1.476
N3=N4,1.246
N4-C5,1.407
C5:N6,1.296
N6:N7,1.374
N7:N8,1.251
N8:O9,1.419
C2-C10,1.558
C10-C11,1.531
C11-C12,1.530
C12-C13,1.508
C13-F14,1.368
C13-F15,1.343
C13-O16,1.364
O16-C17,1.433
C17-C18,1.515
C18-C19,1.527
C19-C2,1.545
O9:C5,1.324
C18-C11,1.534
C1-H20,1.088
C1-H21,1.089
C1-H22,1.089
C10-H23,1.090
C10-H24,1.090
C11-H25,1.090
C12-H26,1.090
C12-H27,1.089
C17-H28,1.087
C17-H29,1.091
C18-H30,1.093
C19-H31,1.090
C19-H32,1.091

angle,value (degrees)
C1-C2-N3,114.1
C1-C2-C10,113.6
C1-C2-C19,113.3
N3-C2-C10,105.2
N3-C2-C19,104.7
C10-C2-C19,104.9
C2-N3-N4,114.1
N3-N4-C5,112.1
N4-C5-N6,122.9
N4-C5-O9,123.4
N6-C5-O9,113.7
C5-N6-N7,103.5
N6-N7-N8,112.1
N7-N8-O9,107.4

## COc1ccc([C@@H](O)/C=C\C(=O)S)cc1

bond,length (Å)
C1-O2,1.414
O2-C3,1.359
C3:C4,1.397
C4:C5,1.383
C5:C6,1.399
C6-C7,1.513
C7-O8,1.426
C7-C9,1.499
C9=C10,1.339
C10-C11,1.475
C11=O12,1.208
C11-S13,1.789
C6:C14,1.388
C14:C15,1.395
C15:C3,1.391
C1-H16,1.091
C1-H17,1.085
C1-H18,1.091
C4-H19,1.081
C5-H20,1.082
C7-H21,1.089
O8-H22,0.960
C9-H23,1.084
C10-H24,1.082
S13-H25,1.337
C14-H26,1.081
C15-H27,1.079

angle,value (degrees)
C1-O2-C3,116.9
O2-C3-C4,115.7
O2-C3-C15,124.5
C4-C3-C15,119.9
C3-C4-C5,120.0
C4-C5-C6,120.7
C5-C6-C7,120.4
C5-C6-C14,118.8
C7-C6-C14,120.8
C6-C7-O8,111.9
C6-C7-C9,109.9
O8-C7-C9,104.8
C7-C9-C10,128.1
C9-C10-C11,124.7